# Computed geometry (isolated molecules, Å, at the energy minimum)

21
C6H12ClNO
C 1.167 -2.080 0.299
H 3.220 -2.044 0.544
C -0.289 0.642 -0.010
H -2.423 0.625 -0.222
H 2.348 -3.073 1.627
H 0.043 0.151 -2.076
O 0.111 -2.548 0.681
H -1.864 1.912 1.866
N 2.347 -2.374 0.907
H 1.490 -1.772 -1.761
H 0.521 1.374 0.030
H -1.627 1.867 -1.178
H -0.307 0.125 0.953
Cl -0.790 3.740 0.872
H -0.844 -1.075 -1.178
C 1.269 -1.146 -0.892
H -2.923 2.792 0.751
C -1.614 1.361 -0.210
C -1.935 2.361 0.878
H 2.116 -0.469 -0.763
C -0.017 -0.367 -1.117
SMILES: NC(=O)CCCCCCl

22
C6H13NOS
H -1.466 -1.855 1.145
H 0.924 -0.164 1.803
H -2.018 0.576 1.462
H -0.366 -0.366 2.990
H -0.791 1.008 0.304
N 0.882 1.596 -2.072
H 1.457 2.408 -1.945
H -0.252 -2.606 -0.794
H 0.263 1.551 -2.857
H -0.601 -0.447 -2.175
O 1.892 0.555 -0.349
C -0.022 0.241 2.152
C 0.305 -0.722 -1.629
C -1.064 0.253 1.044
C 1.097 0.520 -1.270
C -1.235 -1.111 0.378
H 0.853 -1.680 0.198
S 0.305 1.885 2.844
H -2.106 -1.074 -0.283
H 1.040 2.314 1.811
H 0.936 -1.280 -2.326
C -0.034 -1.602 -0.430
SMILES: NC(=O)CCCCCS

35
C13H21N
H -0.808 2.015 1.421
C -2.337 -1.952 -0.107
C 1.824 1.159 1.777
C 2.166 -1.007 0.452
H 0.477 -0.506 1.688
C -1.062 -2.279 0.348
C -2.504 -1.388 -1.366
H -1.509 -0.727 -3.153
C -0.884 2.617 -0.629
H -3.196 -2.135 0.523
H -3.493 -1.139 -1.723
C -0.120 -1.482 -1.706
C -1.389 -1.158 -2.168
H 2.030 -2.828 -0.699
H 1.940 -0.835 2.580
C 1.206 1.976 0.641
H 3.226 -1.202 0.627
H 0.744 -1.297 -2.333
H 1.408 -2.974 0.938
H -2.477 1.396 -0.963
H -0.514 0.726 0.267
H -2.720 2.913 -1.490
C 0.064 -2.044 -0.440
H 2.112 -0.334 -0.406
H 1.426 1.525 2.727
C 1.556 -0.342 1.684
H -0.337 2.402 -1.557
C -0.295 1.775 0.487
H 2.902 1.338 1.803
H 1.410 3.034 0.823
H -0.938 -2.716 1.331
H -0.737 3.676 -0.410
C 1.455 -2.311 0.071
N -2.321 2.370 -0.736
H 1.699 1.735 -0.304
SMILES: NCCCCCCCc1ccccc1

24
C6H14N2O2
H 0.489 -0.232 -1.228
C -1.574 1.483 -0.622
C 1.849 -2.208 0.123
H 0.116 -1.852 1.326
O -2.183 2.966 1.835
C 0.176 -0.325 -0.186
H -1.563 0.082 1.016
H 2.503 -1.492 0.623
H 1.983 -3.172 0.627
H 0.292 2.477 -0.074
C -0.779 2.607 0.023
H -1.920 -0.620 -0.544
O -0.162 2.296 2.248
N -1.059 2.635 1.490
H 1.734 -2.992 -1.760
H -1.328 1.494 -1.685
H -1.087 3.578 -0.356
H -2.635 1.713 -0.529
H -0.243 -2.434 -0.288
H 0.820 0.334 0.401
C 0.406 -1.756 0.277
N 2.227 -2.243 -1.291
C -1.277 0.105 -0.039
H 3.213 -2.443 -1.388
SMILES: NCCCCCC[N+](=O)[O-]

23
C7H12O4
H 1.345 -2.125 -0.934
H 2.534 1.423 2.762
C 1.477 -1.073 -0.672
H 0.859 -1.215 1.419
O -2.990 2.230 -0.270
O -1.539 1.251 1.124
C 2.204 0.399 1.239
C 0.256 -0.276 -1.122
H -3.190 -0.429 -0.709
H 0.255 -0.201 -2.211
O 2.219 0.529 2.582
H -1.022 -1.157 0.385
H 0.344 0.742 -0.740
H 2.358 -0.716 -1.202
H -1.257 -1.805 -1.229
C 1.738 -0.970 0.824
H 2.517 -1.669 1.135
C -1.067 -0.887 -0.670
H -2.922 2.901 0.421
C -2.231 0.070 -0.865
H -2.258 0.479 -1.876
C -2.185 1.216 0.109
O 2.552 1.284 0.501
SMILES: O=C(O)CCCCCC(=O)O